Reaction energies, computed (isolated molecules, 298.15 K, machine-learned potential, ±0.03 eV):

reaction	reaction enthalpy (eV)
Cc1ncc(C(N)=O)s1 + C → Cc1cnc(C)s1 + NC=O	0.324
Cc1ncc(C(N)=O)s1 + ClCl → Cc1nc(Cl)c(C(N)=O)s1 + Cl	-1.260
Cc1ncc(C(N)=O)s1 + O[N+](=O)[O-] → Cc1nc([N+](=O)[O-])c(C(N)=O)s1 + O	-1.095
Cc1ncc(C(N)=O)s1 + O → Cc1ncc(C(=O)O)s1 + N	0.026
Cc1ncc(F)cc1N + ClCl → Cc1nc(Cl)c(F)cc1N + Cl	-1.239
Cc1ncc(F)cc1N + ClCl → Cc1ncc(F)c(Cl)c1N + Cl	-1.217
Cc1ncc(F)cc1N + O[N+](=O)[O-] → Cc1nc([N+](=O)[O-])c(F)cc1N + O	-1.072
Cc1ncc(F)cc1N + O[N+](=O)[O-] → Cc1ncc(F)c([N+](=O)[O-])c1N + O	-1.025
Cc1nccc(NO)n1 + ClCl → Cc1nc(Cl)cc(NO)n1 + Cl	-1.349
Cc1nccc(NO)n1 + ClCl → ONc1ccnc(CCl)n1 + Cl	-1.098
Cc1nccc(NO)n1 + O[N+](=O)[O-] → Cc1nc(NO)cc([N+](=O)[O-])n1 + O	-1.198
Cc1nccc(NO)n1 + O[N+](=O)[O-] → Cc1ncc([N+](=O)[O-])c(NO)n1 + O	-1.252